Computed enthalpies of isomers (gas phase, 298.15 K)

**C5H10N2S (±0.008 eV)**

| isomer | ΔH relative to the lowest isomer listed (eV) |
| --- | --- |
| CN(C)/C=C\C=N\S | 0.241 |
| CN(C)/C=C\C=N/S | 0.230 |
| CN(C)/C=C/C=N/S | 0.017 |
| CN(C)/C=C/C=N\S | 0.000 |

**C11H22BClO2 (±0.011 eV)**

| isomer | ΔH relative to the lowest isomer listed (eV) |
| --- | --- |
| CC(C)(C)[C@@H]1CCC[C@](Cl)(B(O)O)CC1 | 0.000 |
| CC(C)(C)[C@@H]1CCC[C@@](Cl)(B(O)O)CC1 | 0.000 |

**C9H11N3O3 (±0.03 eV)**

| isomer | ΔH relative to the lowest isomer listed (eV) |
| --- | --- |
| CC(=O)NCNc1cccc([N+](=O)[O-])c1 | 3.324 |
| CCc1cc(NC(C)=O)cc([N+](=O)[O-])n1 | 3.224 |
| CN(C)c1ccnc(/C=N\O)c1C(=O)O | 2.870 |
| CC[C@@](C)(CC#N)c1nnc(C(=O)O)o1 | 1.561 |
| CC(=O)Nc1cc(CN)nc(C(=O)O)c1 | 0.000 |